# Geometry and vibrations of C1COC[C@@H]2CC[C@@H]3CCNC[C@@]32C1, C12H21NO (computed, isolated molecules, Å, at the energy minimum)

Vibrational wavenumbers, cm⁻¹: 88, 113, 122, 173, 183, 224, 267, 281, 325, 351, 375, 394, 422, 453, 482, 507, 566, 575, 608, 660, 697, 783, 820, 825, 837, 855, 881, 914, 929, 944, 951, 970, 992, 1014, 1031, 1056, 1060, 1076, 1089, 1091, 1110, 1134, 1159, 1164, 1186, 1195, 1215, 1244, 1250, 1264, 1271, 1286, 1291, 1306, 1312, 1338, 1342, 1348, 1352, 1367, 1380, 1389, 1390, 1396, 1400, 1403, 1413, 1423, 1476, 1482, 1490, 1494, 1496, 1501, 1503, 1511, 1516, 1522, 2983, 2999, 3001, 3006, 3014, 3021, 3022, 3028, 3031, 3045, 3049, 3059, 3062, 3075, 3078, 3083, 3086, 3089, 3107, 3112, 3511
Zero-point energy: 848 kJ/mol
Entropy at 298.15 K (vibrations below 60 cm^-1 counted as 60): 441.6 J/(mol K)
Rotational constants (GHz): 1.110, 0.626, 0.511

35
C1COC[C@@H]2CC[C@@H]3CCNC[C@@]32C1 C12H21NO
H -2.61 -0.11 -2.02
H 0.64 -1.53 -1.21
H 2.68 -0.48 -1.20
H -2.55 2.21 -1.17
H 1.44 1.72 0.51
C 0.06 -0.44 1.40
H -1.99 0.93 -3.28
C -0.22 -0.88 -1.09
N -0.60 -0.34 -2.39
H 3.49 0.85 -0.40
C -1.77 0.53 -2.29
H -2.86 -0.16 0.20
H -0.81 2.01 0.68
H -1.05 -1.51 -0.76
C 2.65 0.15 -0.32
H 2.76 -0.19 1.83
H -0.88 2.38 -1.68
H -2.83 1.08 1.44
H 0.18 0.18 -2.78
C 0.06 0.18 -0.01
H 1.26 1.51 -1.21
C -1.13 1.15 0.08
C -2.20 0.39 0.88
C 1.35 0.96 -0.27
H 0.51 0.31 2.06
C 0.81 -1.75 1.57
O 2.02 -1.87 0.86
H -1.59 -0.36 2.84
H 0.99 -1.92 2.64
C 2.88 -0.75 0.89
C -1.60 1.66 -1.28
H -1.76 -1.61 1.63
H 3.90 -1.14 0.86
H 0.19 -2.58 1.21
C -1.43 -0.58 1.79